**Computed conformers (gas phase, atoms numbered as in the SMILES, hydrogens last, ±0.4 kJ/mol)**

O=C(O)CNC(=O)CO[N+](=O)[O-]:

conformer  shape                                                                                                                 relative energy (kJ/mol)
1          O1-C2-O3-H13 0°; O1-C2-C4-N5 7°; C2-C4-N5-C6 78°; C4-N5-C6-O7 10°; N5-C6-C8-O9 -13°                                   0.0
2          O1-C2-O3-H13 -1°; O1-C2-C4-N5 5°; C2-C4-N5-C6 78°; C4-N5-C6-O7 11°; N5-C6-C8-O9 -2°                                   3.5
3          O1-C2-O3-H13 -1°; O1-C2-C4-N5 5°; C2-C4-N5-C6 88°; C4-N5-C6-O7 15°; N5-C6-C8-O9 -166°                                 7.7
4          O1-C2-O3-H13 -1°; O1-C2-C4-N5 4°; C2-C4-N5-C6 77°; C4-N5-C6-O7 18°; N5-C6-C8-O9 90°; hydrogen bond N5-H···O12 2.12 Å  10.1
5          O1-C2-O3-H13 0°; O1-C2-C4-N5 -180°; C2-C4-N5-C6 -180°; C4-N5-C6-O7 1°; N5-C6-C8-O9 3°                                 11.0

18
O=C(O)CNC(=O)CO[N+](=O)[O-] conformer 1, 0.0 kJ/mol
O 0.4120 -2.6849 -0.1373
C 1.4368 -2.0744 -0.2674
O 2.6546 -2.6406 -0.2601
C 1.5432 -0.5800 -0.4875
N 0.2724 0.0751 -0.3593
C -0.2114 0.3057 0.8897
O 0.4363 0.1612 1.9049
C -1.6548 0.7637 0.9660
O -2.2057 1.1590 -0.2935
N -1.7612 2.4438 -0.7106
O -2.1579 2.7271 -1.8021
O -1.0710 3.0633 0.0528
H 2.5221 -3.5877 -0.1281
H 2.2317 -0.1725 0.2487
H 1.9620 -0.4034 -1.4764
H -0.3982 -0.0264 -1.1023
H -2.2735 -0.0823 1.2573
H -1.7374 1.5535 1.7051

18
O=C(O)CNC(=O)CO[N+](=O)[O-] conformer 2, 3.5 kJ/mol
O -1.9829 0.8590 1.4093
C -2.5310 0.3984 0.4472
O -3.8606 0.2312 0.3476
C -1.8406 -0.0564 -0.8224
N -0.4119 0.0190 -0.7135
C 0.2420 -0.9510 -0.0317
O -0.2739 -1.9872 0.3357
C 1.7102 -0.7183 0.2660
O 2.1046 0.5313 -0.3167
N 3.4304 0.8996 -0.0033
O 4.0656 0.1342 0.6730
O 3.7377 1.9534 -0.4773
H -4.2427 0.5353 1.1804
H -2.1342 -1.0848 -1.0194
H -2.1886 0.5597 -1.6490
H 0.0444 0.9080 -0.8209
H 1.8401 -0.6940 1.3451
H 2.2914 -1.5373 -0.1500

18
O=C(O)CNC(=O)CO[N+](=O)[O-] conformer 3, 7.7 kJ/mol
O 1.8576 0.6161 -2.1037
C 2.0525 -0.4832 -1.6615
O 2.7224 -1.4458 -2.3137
C 1.6059 -0.9640 -0.2981
N 0.8110 0.0196 0.3818
C -0.5371 0.0375 0.1806
O -1.1557 -0.8683 -0.3304
C -1.2133 1.3139 0.6611
O -2.6209 1.1666 0.7220
N -3.0208 0.2583 1.7298
O -2.1645 -0.1438 2.4759
O -4.1920 0.0326 1.7072
H 2.9839 -1.0771 -3.1669
H 1.0093 -1.8649 -0.4214
H 2.4880 -1.2216 0.2859
H 1.2561 0.8890 0.6208
H -0.8079 1.6413 1.6168
H -1.0745 2.0936 -0.0862

18
O=C(O)CNC(=O)CO[N+](=O)[O-] conformer 4, 10.1 kJ/mol
O 0.8733 0.1820 1.7743
C -0.2806 0.1302 2.1017
O -0.6957 -0.0068 3.3707
C -1.4566 0.2290 1.1511
N -1.0121 0.3017 -0.2129
C -0.5946 -0.8481 -0.8133
O -0.8553 -1.9571 -0.3941
C 0.2348 -0.6578 -2.0763
O 1.6336 -0.5841 -1.7473
N 2.0850 0.6993 -1.3936
O 3.2379 0.7144 -1.0942
O 1.2938 1.6144 -1.4500
H 0.0967 -0.0611 3.9197
H -2.0827 -0.6502 1.2819
H -2.0446 1.1077 1.4084
H -0.5388 1.1428 -0.5005
H 0.1667 -1.5659 -2.6656
H -0.0606 0.2095 -2.6601

C[Si](C)(C)c1ccc([C@@](O)(C#N)c2cccc(Cl)c2)cc1C(F)F:

conformer  shape                                                                                                relative energy (kJ/mol)
1          C1-Si2-C5-C6 -24°; C7-C8-C9-O10 1°; C8-C9-O10-H36 -173°; C8-C9-C13-C14 -116°; C20-C21-C22-F23 -7°    0.0
2          C1-Si2-C5-C6 -24°; C7-C8-C9-O10 -2°; C8-C9-O10-H36 -173°; C8-C9-C13-C14 59°; C20-C21-C22-F23 -6°     1.2
3          C1-Si2-C5-C6 5°; C7-C8-C9-O10 8°; C8-C9-O10-H36 -173°; C8-C9-C13-C14 -109°; C20-C21-C22-F23 36°      1.6
4          C1-Si2-C5-C6 -143°; C7-C8-C9-O10 50°; C8-C9-O10-H36 56°; C8-C9-C13-C14 134°; C20-C21-C22-F23 -7°     2.9
5          C1-Si2-C5-C6 98°; C7-C8-C9-O10 -1°; C8-C9-O10-H36 -173°; C8-C9-C13-C14 -126°; C20-C21-C22-F23 -136°  3.2

COC(=O)[C@@H]1CCC[C@H](CO)C1:

conformer  shape                                                                                                                  relative energy (kJ/mol)
1          C1-O2-C3-O4 -1°; O2-C3-C5-C6 -72°; C8-C9-C10-O11 62°; C9-C10-O11-H26 -179°; C3 on C5 equatorial; C10 on C9 equatorial  0.0
2          C1-O2-C3-O4 2°; O2-C3-C5-C6 -155°; C8-C9-C10-O11 176°; C9-C10-O11-H26 180°; C3 on C5 equatorial; C10 on C9 equatorial  0.1
3          C1-O2-C3-O4 -1°; O2-C3-C5-C6 -73°; C8-C9-C10-O11 174°; C9-C10-O11-H26 70°; C3 on C5 equatorial; C10 on C9 equatorial   0.1
4          C1-O2-C3-O4 -1°; O2-C3-C5-C6 -86°; C8-C9-C10-O11 175°; C9-C10-O11-H26 178°; C3 on C5 equatorial; C10 on C9 equatorial  0.5
5          C1-O2-C3-O4 -1°; O2-C3-C5-C6 -75°; C8-C9-C10-O11 63°; C9-C10-O11-H26 -69°; C3 on C5 equatorial; C10 on C9 equatorial   0.8

CC#C[C@@H](COC)OC(C)=O:

conformer  shape                                                                     relative energy (kJ/mol)
1          C3-C4-C5-O6 179°; C4-C5-O6-C7 77°; C3-C4-O8-C9 139°; C4-O8-C9-C10 173°    0.0
2          C3-C4-C5-O6 178°; C4-C5-O6-C7 78°; C3-C4-O8-C9 140°; C4-O8-C9-C10 174°    0.1
3          C3-C4-C5-O6 -172°; C4-C5-O6-C7 -177°; C3-C4-O8-C9 88°; C4-O8-C9-C10 179°  2.5
4          C3-C4-C5-O6 -172°; C4-C5-O6-C7 -97°; C3-C4-O8-C9 81°; C4-O8-C9-C10 -177°  5.9
5          C3-C4-C5-O6 -66°; C4-C5-O6-C7 179°; C3-C4-O8-C9 152°; C4-O8-C9-C10 -178°  6.8

Cc1ccc(/C=C\C(=O)CC#N)cc1:

conformer  shape                                                    relative energy (kJ/mol)
1          C4-C5-C6-C7 -37°; C6-C7-C8-O9 142°; C7-C8-C10-C11 137°   0.0
2          C4-C5-C6-C7 143°; C6-C7-C8-O9 142°; C7-C8-C10-C11 138°   0.1
3          C4-C5-C6-C7 131°; C6-C7-C8-O9 146°; C7-C8-C10-C11 -38°   0.1
4          C4-C5-C6-C7 51°; C6-C7-C8-O9 -146°; C7-C8-C10-C11 38°    0.2
5          C4-C5-C6-C7 128°; C6-C7-C8-O9 158°; C7-C8-C10-C11 -148°  6.0

C[Si](C)(C)[C@@H]1CC[C@@H](F)C1:

conformer  shape              relative energy (kJ/mol)
1          C1-Si2-C5-C6 -58°  0.0
2          C1-Si2-C5-C6 -57°  6.7